Isomers, calculated (isolated molecules, 298.15 K, ±0.014 eV):

**C7H12BN3O4**

{"isomer": "C=C[C@H](c1cnno1)[C@@H](C)N(O)B(O)O", "delta_h_relative_to_the_lowest_isomer_listed_ev": 0.000}
{"isomer": "C=C[C@H](c1cnno1)[C@H](C)N(O)B(O)O", "delta_h_relative_to_the_lowest_isomer_listed_ev": 0.049}

**C5H8ClFO2**

{"isomer": "CC(=O)OCC[C@H](F)Cl", "delta_h_relative_to_the_lowest_isomer_listed_ev": 0.000}
{"isomer": "CC(=O)O[C@H](Cl)CCF", "delta_h_relative_to_the_lowest_isomer_listed_ev": 0.037}
{"isomer": "COC(=O)CC[C@H](F)Cl", "delta_h_relative_to_the_lowest_isomer_listed_ev": 0.071}
{"isomer": "CC(=O)O[C@H](CF)CCl", "delta_h_relative_to_the_lowest_isomer_listed_ev": 0.101}
{"isomer": "O=C(CCCl)C[C@H](O)F", "delta_h_relative_to_the_lowest_isomer_listed_ev": 0.150}
{"isomer": "O=C(CCCl)[C@H](O)CF", "delta_h_relative_to_the_lowest_isomer_listed_ev": 0.600}